# Conformers (computed, gas phase, atoms numbered as in the SMILES, hydrogens last, ±0.004 eV)

## O=S(=O)(Nc1nncs1)C1CCCC1

| conformer | shape | ΔE (eV) |
| --- | --- | --- |
| 1 | O1-S2-N4-C5 -51°; S2-N4-C5-N6 -139°; O1-S2-C10-C11 172° | 0.000 |
| 2 | O1-S2-N4-C5 -36°; S2-N4-C5-N6 -142°; O1-S2-C10-C11 167° | 0.026 |
| 3 | O1-S2-N4-C5 -171°; S2-N4-C5-N6 -138°; O1-S2-C10-C11 69° | 0.028 |
| 4 | O1-S2-N4-C5 -165°; S2-N4-C5-N6 -51°; O1-S2-C10-C11 -52° | 0.107 |

## O=S(=O)(Nc1nncs1)c1cnc[nH]1

| conformer | shape | ΔE (eV) |
| --- | --- | --- |
| 1 | O1-S2-N4-C5 175°; S2-N4-C5-N6 21°; O1-S2-C10-C11 -5°; hydrogen bond N14-H···N6 2.12 Å | 0.000 |
| 2 | O1-S2-N4-C5 -169°; S2-N4-C5-N6 140°; O1-S2-C10-C11 -54° | 0.123 |